## Calculated electron affinities of radicals (gas phase, 298.15 K, from a machine-learned potential, ±2 kJ/mol)

| radical | anion | electron affinity (kJ/mol) |
| --- | --- | --- |
| COC(=O)[CH]OC(=O)C(O)C(C)(C)C | COC(=O)[CH-]OC(=O)C(O)C(C)(C)C | 204 |
| COC(=O)COC(=O)[C](O)C(C)(C)C | COC(=O)COC(=O)[C-](O)C(C)(C)C | 134 |
| COC(=O)COC(=O)C([O])C(C)(C)C | COC(=O)COC(=O)C([O-])C(C)(C)C | 247 |